Dissociation curves (computed, isolated molecules, molecules kept rigid in the shapes that they have in contact, zero with the same shapes far apart, machine-learned potential, ±0.1 kcal/mol)

**CO[C@@H]1C=CC1 and CNC, O···N**

distance (Å)  interaction energy (kcal/mol)
2.71          -2.2
2.91          -4.2
3.11          -4.7
3.31          -4.4
3.51          -3.9
3.81          -3.1
4.11          -2.3
4.61          -1.4
5.11          -0.8
6.11          -0.3
7.11          -0.2
9.11          -0.1

**CC(=O)[C@@H](F)Cl and Clc1ccccc1, C···Cl**

distance (Å)  interaction energy (kcal/mol)
3.13          -2.3
3.33          -4.6
3.53          -5.1
3.73          -4.8
3.93          -4.2
4.23          -3.2
4.53          -2.4
5.03          -1.4
5.53          -0.8
6.53          -0.4
7.53          -0.2
9.53          0.0

**COC(=O)[P@@H]C and CN, P···C**

distance (Å)  interaction energy (kcal/mol)
3.69          -2.6
3.89          -4.5
4.09          -5.0
4.29          -4.7
4.49          -4.1
4.79          -3.2
5.09          -2.3
5.59          -1.3
6.09          -0.8
7.09          -0.3
8.09          -0.1
10.09         0.0

**C[SiH2]CS and C#N, S···H**

distance (Å)  interaction energy (kcal/mol)
2.22          -2.2
2.42          -3.6
2.62          -3.9
2.82          -3.7
3.02          -3.3
3.32          -2.6
3.62          -2.0
4.12          -1.3
4.62          -0.8
5.62          -0.3
6.62          -0.2
8.62          0.0

**C1=N[C@@H]1C1CC1 and c1ccsc1, C···S**

distance (Å)  interaction energy (kcal/mol)
3.28          -1.7
3.48          -3.1
3.68          -3.5
3.88          -3.3
4.08          -2.9
4.38          -2.2
4.68          -1.6
5.18          -0.9
5.68          -0.5
6.68          -0.2
7.68          -0.1
9.68          0.0

**[SiH3]/C=C/Cl and CCl, Si···Cl**

distance (Å)  interaction energy (kcal/mol)
3.40          -1.9
3.60          -3.0
3.80          -3.2
4.00          -3.0
4.20          -2.7
4.50          -2.2
4.80          -1.7
5.30          -1.1
5.80          -0.7
6.80          -0.3
7.80          -0.2
9.80          -0.1